**Calculated reaction thermochemistry (isolated molecules, 298.15 K, ±0.02 to 0.05 eV)**

reaction: type | ΔH (eV) | Gibbs energy of reaction (eV)
O=[N+]([O-])c1[nH]ccc1F + 3 [H][H] (hydrogen) = Nc1[nH]ccc1F + 2 O (water): reduction of the nitro group with hydrogen | -4.742 | -4.628
O=[N+]([O-])c1[nH]ccc1F + ClCl (chlorine) = O=[N+]([O-])c1[nH]cc(Cl)c1F + Cl (hydrogen chloride): chlorination of the aromatic ring | -1.036 | -1.021
O=[N+]([O-])c1[nH]ccc1F + O[N+](=O)[O-] (nitric acid) = O=[N+]([O-])c1c[nH]c([N+](=O)[O-])c1F + O (water): nitration of the aromatic ring with nitric acid | -0.976 | -0.924
O=[N+]([O-])c1[nH]ccc1F + ClCl (chlorine) = O=[N+]([O-])c1[nH]c(Cl)cc1F + Cl (hydrogen chloride): chlorination of the aromatic ring | -1.099 | -1.084
O=[N+]([O-])c1[nH]ncc1C(O)c1ccccc1 + ClCl (chlorine) = O=[N+]([O-])c1[nH]ncc1C(O)(Cl)c1ccccc1 + Cl (hydrogen chloride): chlorination of a saturated carbon | -1.336 | -1.281
O=[N+]([O-])c1[nH]ncc1C(O)c1ccccc1 + O[N+](=O)[O-] (nitric acid) = O=[N+]([O-])c1ccccc1C(O)c1cn[nH]c1[N+](=O)[O-] + O (water): nitration of the aromatic ring with nitric acid | -1.239 | -1.151
O=[N+]([O-])c1[nH]ncc1C(O)c1ccccc1 + C (methane) = Cc1cn[nH]c1[N+](=O)[O-] + OCc1ccccc1 (benzyl alcohol): exchange of groups with methane | 0.231 | 0.068
O=[N+]([O-])c1[nH]ncc1C(O)c1ccccc1 + C (methane) = Cc1ccccc1 (toluene) + O=[N+]([O-])c1[nH]ncc1CO: exchange of groups with methane | 0.234 | 0.084
O=[N+]([O-])c1cc(B(O)O)cc(C(F)(F)F)c1C(F)(F)F + ClCl (chlorine) = O=[N+]([O-])c1cc(B(O)O)c(Cl)c(C(F)(F)F)c1C(F)(F)F + Cl (hydrogen chloride): chlorination of the aromatic ring | -0.733 | -0.693
O=[N+]([O-])c1cc(B(O)O)cc(C(F)(F)F)c1C(F)(F)F + ClCl (chlorine) = O=[N+]([O-])c1c(Cl)c(B(O)O)cc(C(F)(F)F)c1C(F)(F)F + Cl (hydrogen chloride): chlorination of the aromatic ring | -0.911 | -0.880
O=[N+]([O-])c1cc(B(O)O)cc(C(F)(F)F)c1C(F)(F)F + O[N+](=O)[O-] (nitric acid) = O=[N+]([O-])c1c(B(O)O)cc(C(F)(F)F)c(C(F)(F)F)c1[N+](=O)[O-] + O (water): nitration of the aromatic ring with nitric acid | -0.739 | -0.659
O=[N+]([O-])c1cc(B(O)O)cc(C(F)(F)F)c1C(F)(F)F + C (methane) = Cc1cc(B(O)O)cc([N+](=O)[O-])c1C(F)(F)F + FC(F)F (fluoroform): exchange of groups with methane | -0.091 | -0.194
O=[N+]([O-])c1cc(CCO)cc(CCc2ccccn2)c1 + O[N+](=O)[O-] (nitric acid) = O=[N+]([O-])c1cc(CCO)cc(CCc2cc([N+](=O)[O-])ccn2)c1 + O (water): nitration of the aromatic ring with nitric acid | -1.248 | -1.188
O=[N+]([O-])c1cc(CCO)cc(CCc2ccccn2)c1 + ClCl (chlorine) = O=[N+]([O-])c1cc(CCO)cc(CCc2cc(Cl)ccn2)c1 + Cl (hydrogen chloride): chlorination of the aromatic ring | -1.198 | -1.220
O=[N+]([O-])c1cc(CCO)cc(CCc2ccccn2)c1 + 3 [H][H] (hydrogen) = Nc1cc(CCO)cc(CCc2ccccn2)c1 + 2 O (water): reduction of the nitro group with hydrogen | -4.650 | -4.566
O=[N+]([O-])c1cc(CCO)cc(CCc2ccccn2)c1 = C=Cc1cc(CCc2ccccn2)cc([N+](=O)[O-])c1 + O (water): loss of water | 0.387 | -0.155
O=[N+]([O-])c1cc(COc2nc[nH]n2)cnn1 + ClCl (chlorine) = O=[N+]([O-])c1cc(COc2n[nH]c(Cl)n2)cnn1 + Cl (hydrogen chloride): chlorination of the aromatic ring | -1.123 | -1.090
O=[N+]([O-])c1cc(COc2nc[nH]n2)cnn1 + 3 [H][H] (hydrogen) = Nc1cc(COc2nc[nH]n2)cnn1 + 2 O (water): reduction of the nitro group with hydrogen | -5.221 | -5.083
O=[N+]([O-])c1cc(COc2nc[nH]n2)cnn1 + O[N+](=O)[O-] (nitric acid) = O=[N+]([O-])c1cc(COc2n[nH]c([N+](=O)[O-])n2)cnn1 + O (water): nitration of the aromatic ring with nitric acid | -0.905 | -0.826
O=[N+]([O-])c1cc(COc2nc[nH]n2)cnn1 + O[N+](=O)[O-] (nitric acid) = O=[N+]([O-])c1nncc(COc2nc[nH]n2)c1[N+](=O)[O-] + O (water): nitration of the aromatic ring with nitric acid | -0.774 | -0.691
O=[N+]([O-])c1cc(Cl)c[nH]1 + ClCl (chlorine) = O=[N+]([O-])c1cc(Cl)c(Cl)[nH]1 + Cl (hydrogen chloride): chlorination of the aromatic ring | -1.093 | -1.077
O=[N+]([O-])c1cc(Cl)c[nH]1 + O[N+](=O)[O-] (nitric acid) = O=[N+]([O-])c1[nH]cc(Cl)c1[N+](=O)[O-] + O (water): nitration of the aromatic ring with nitric acid | -0.703 | -0.654
O=[N+]([O-])c1cc(Cl)c[nH]1 + ClCl (chlorine) = O=[N+]([O-])c1[nH]cc(Cl)c1Cl + Cl (hydrogen chloride): chlorination of the aromatic ring | -1.001 | -0.982
O=[N+]([O-])c1cc(Cl)c[nH]1 + O[N+](=O)[O-] (nitric acid) = O=[N+]([O-])c1cc(Cl)c([N+](=O)[O-])[nH]1 + O (water): nitration of the aromatic ring with nitric acid | -1.003 | -0.944